**Geometry and vibrations, computed (gas phase, Å, at the energy minimum)**

CO[C@@H]1C[C@@]1(NO[Si](C)(C)C)O[C@]12CCCC[C@H]1[C@@H]1CCC[C@@H]1N2, C18H34N2O3Si

58
CO[C@@H]1C[C@@]1(NO[Si](C)(C)C)O[C@]12CCCC[C@H]1[C@@H]1CCC[C@@H]1N2
H 3.239 2.421 1.119
C -0.914 2.043 -1.905
H -4.220 -2.809 0.253
H 1.309 -0.574 -1.654
H -2.202 0.227 5.497
H -1.922 1.465 4.270
C 2.082 1.396 -1.910
C 3.059 1.696 0.326
C -3.444 -2.817 1.024
N 0.585 1.346 -0.037
H 1.680 3.088 -0.581
C 0.552 0.100 -3.550
N -0.332 -1.088 1.123
H 0.855 -0.516 5.078
H 4.430 2.649 -1.047
C -0.206 1.268 -4.173
H 5.086 1.172 -0.348
H 1.018 0.604 3.725
C -1.392 1.665 -3.302
C -1.487 -2.509 3.863
H -0.163 -2.313 -2.009
H 2.935 0.714 0.787
H 2.004 2.178 -2.667
H -3.233 0.302 4.068
H -0.248 2.908 -1.975
H -0.542 0.992 -5.174
H -3.371 -1.824 1.470
H -2.566 -2.666 3.872
H 0.276 -3.080 -0.397
H -1.748 2.318 -1.258
C 1.809 2.004 -0.503
H -1.096 -2.825 4.832
H 1.434 -0.149 -4.144
O -1.288 -0.330 1.925
H 3.515 -0.202 -1.623
C -1.785 -2.331 -0.503
O -1.179 -0.025 -0.889
C 3.523 0.864 -1.865
C 4.174 1.639 -0.717
H -0.100 -0.778 -3.574
C -0.157 0.906 -1.221
O -2.200 -3.216 0.474
H 0.459 2.129 -4.293
C 0.972 0.361 -2.107
H -2.090 0.829 -3.228
C 0.715 -0.407 4.001
C -0.362 -2.410 -0.954
H -1.932 2.500 -3.749
H 0.009 1.939 0.549
C -0.859 -1.196 -0.193
H -2.527 -2.103 -1.264
H -1.058 -3.148 3.091
H 4.047 0.982 -2.813
C -2.209 0.424 4.423
H -3.702 -3.548 1.785
H 1.386 -1.111 3.507
Si -1.059 -0.731 3.529
H 0.440 -0.427 1.036

Harmonic vibrations (cm^-1): 19, 29, 36, 55, 68, 85, 98, 101, 112, 118, 133, 138, 147, 154, 166, 188, 193, 200, 210, 222, 239, 249, 263, 280, 286, 316, 317, 324, 352, 359, 381, 399, 463, 467, 487, 508, 521, 536, 582, 612, 626, 635, 654, 676, 681, 696, 701, 744, 761, 766, 784, 793, 818, 826, 838, 849, 864, 864, 869, 878, 881, 908, 920, 925, 929, 931, 950, 953, 983, 986, 1016, 1027, 1034, 1040, 1053, 1059, 1073, 1084, 1086, 1101, 1121, 1125, 1140, 1160, 1161, 1177, 1189, 1191, 1198, 1200, 1200, 1227, 1242, 1247, 1271, 1280, 1284, 1287, 1291, 1292, 1303, 1315, 1324, 1334, 1342, 1346, 1354, 1357, 1368, 1384, 1386, 1390, 1395, 1407, 1410, 1441, 1455, 1461, 1462, 1465, 1466, 1469, 1478, 1478, 1486, 1492, 1495, 1496, 1497, 1499, 1506, 1512, 1520, 1557, 3001, 3007, 3023, 3024, 3024, 3029, 3030, 3032, 3032, 3037, 3039, 3042, 3053, 3064, 3066, 3078, 3079, 3083, 3091, 3099, 3099, 3105, 3107, 3111, 3112, 3112, 3114, 3117, 3125, 3145, 3156, 3257, 3408, 3518
Zero-point energy: 320.3 kcal/mol
Entropy at 298.15 K (vibrations below 60 cm^-1 counted as 60): 717.7 J/(mol K)
Rotational constants (GHz): 0.320, 0.163, 0.131

CO[C@@H]1C[C@@]1(NO[Si](C)(C)C)O[C@]12CCCC[C@H]1[C@H]1CCC[C@@H]1N2, C18H34N2O3Si

58
CO[C@@H]1C[C@@]1(NO[Si](C)(C)C)O[C@]12CCCC[C@H]1[C@H]1CCC[C@@H]1N2
O 0.315 0.976 -0.590
H 0.332 1.092 -3.304
C -1.607 1.307 0.791
H 1.704 -1.619 -1.717
H -3.339 3.738 -0.934
H -2.854 0.417 -1.546
H -2.786 -3.029 1.392
C 1.198 0.291 -1.419
H -3.898 0.433 2.423
C 1.126 0.471 -2.907
H -2.693 2.515 -2.782
H -4.093 -1.836 2.992
H -1.280 -2.479 2.128
H -0.248 -1.239 0.141
C 2.204 1.160 -2.112
H 2.315 -1.183 -5.422
C -2.478 3.112 -0.697
C -2.958 0.037 2.809
H 2.607 -3.603 1.126
H 3.203 0.753 -2.162
H -2.747 0.546 3.749
N -1.147 -0.922 -0.207
C 2.184 -2.759 1.672
H -3.118 2.734 1.330
O 1.449 -0.636 -3.680
C -1.999 2.354 -1.956
O 2.991 -0.922 -0.434
H -1.690 3.784 -0.351
C -3.053 -1.513 2.989
C -1.855 0.167 1.772
H 5.317 -2.132 1.059
C 2.285 0.267 2.117
H 2.294 -2.961 2.739
C -2.274 -2.162 1.804
Si 3.044 -1.173 1.218
H -0.812 1.972 1.133
C 4.868 -1.275 1.561
C 2.084 -0.265 -4.891
H 5.376 -0.375 1.214
H 1.423 0.352 -5.504
N 1.633 -0.987 -0.926
H -1.452 0.330 -2.563
H -3.676 1.537 0.183
H 1.264 0.446 1.782
H -1.035 2.753 -2.278
C -2.820 2.163 0.449
C -1.868 0.857 -1.707
H 2.856 1.178 1.928
H 2.273 0.091 3.194
H 3.005 0.288 -4.692
H 2.112 2.225 -1.963
H -0.903 -0.073 2.262
C -2.149 -0.997 0.847
H 5.056 -1.374 2.631
H -2.625 -1.820 3.942
H 1.118 -2.717 1.448
C -1.045 0.534 -0.469
H -3.133 -0.826 0.388

Harmonic vibrations (cm^-1): 11, 28, 36, 47, 61, 64, 90, 95, 108, 120, 123, 135, 140, 143, 148, 152, 180, 195, 202, 206, 219, 231, 239, 246, 255, 304, 331, 335, 352, 364, 371, 425, 437, 466, 484, 523, 546, 578, 599, 612, 617, 637, 663, 674, 695, 699, 715, 739, 757, 765, 768, 769, 777, 793, 825, 836, 849, 865, 867, 870, 890, 894, 898, 916, 941, 949, 963, 967, 982, 993, 1000, 1013, 1023, 1030, 1050, 1052, 1070, 1099, 1105, 1108, 1125, 1133, 1148, 1151, 1175, 1178, 1183, 1186, 1189, 1210, 1225, 1246, 1249, 1258, 1267, 1272, 1279, 1287, 1288, 1292, 1294, 1301, 1304, 1312, 1315, 1328, 1343, 1367, 1370, 1372, 1383, 1395, 1398, 1399, 1407, 1451, 1458, 1458, 1463, 1465, 1465, 1466, 1476, 1486, 1487, 1492, 1492, 1500, 1501, 1505, 1510, 1516, 1518, 1520, 2974, 2997, 3011, 3027, 3028, 3029, 3031, 3034, 3042, 3046, 3050, 3056, 3057, 3066, 3073, 3075, 3078, 3094, 3095, 3107, 3107, 3108, 3113, 3115, 3118, 3120, 3120, 3128, 3148, 3149, 3154, 3252, 3489, 3508
Zero-point energy: 319.9 kcal/mol
Entropy at 298.15 K (vibrations below 60 cm^-1 counted as 60): 731.5 J/(mol K)
Rotational constants (GHz): 0.256, 0.194, 0.134

O=[N+]([O-])C1=CCC[C@@H]1F, C5H6FNO2

15
O=[N+]([O-])C1=CCC[C@@H]1F
H -2.135 1.288 0.225
N 2.259 0.436 0.001
F 0.409 -2.064 0.324
H -1.913 -1.472 -0.323
C -0.032 1.046 0.650
H 0.567 -1.282 -1.508
C -1.429 0.517 0.527
O 2.719 1.398 0.599
H -1.557 -0.214 -1.506
C -1.293 -0.602 -0.524
C 0.183 -0.989 -0.535
O 2.909 -0.375 -0.645
H 0.251 1.943 1.179
H -1.763 0.138 1.495
C 0.826 0.230 0.041

Harmonic vibrations (cm^-1): 61, 104, 168, 212, 280, 352, 458, 503, 575, 714, 752, 803, 805, 883, 910, 949, 953, 1005, 1063, 1076, 1132, 1196, 1248, 1278, 1318, 1344, 1363, 1391, 1410, 1474, 1494, 1588, 1695, 3054, 3076, 3104, 3133, 3142, 3234
Zero-point energy: 70.5 kcal/mol
Entropy at 298.15 K (vibrations below 60 cm^-1 counted as 60): 368.9 J/(mol K)
Rotational constants (GHz): 2.807, 1.405, 1.043

CS(=O)(=O)NC[N+](=O)[O-], C2H6N2O4S

15
CS(=O)(=O)NC[N+](=O)[O-]
O 0.723 1.845 2.448
H 1.464 -1.386 -1.133
N 0.614 0.843 1.767
H 1.509 0.401 -1.104
C -0.796 0.562 1.246
N -0.882 -0.555 0.396
O -1.238 -1.650 -1.758
H -1.386 0.433 2.148
O -1.179 0.842 -1.595
H -1.096 1.466 0.727
O 1.505 0.058 1.490
H 1.152 -0.460 -2.630
H -0.746 -1.476 0.780
C 1.045 -0.474 -1.548
S -0.688 -0.447 -1.234

Harmonic vibrations (cm^-1): 27, 58, 106, 219, 230, 257, 322, 357, 382, 425, 508, 537, 562, 596, 690, 766, 837, 893, 986, 992, 1061, 1197, 1213, 1280, 1356, 1371, 1407, 1409, 1454, 1458, 1468, 1491, 1630, 3070, 3114, 3174, 3185, 3189, 3621
Zero-point energy: 67.0 kcal/mol
Entropy at 298.15 K (vibrations below 60 cm^-1 counted as 60): 402.0 J/(mol K)
Rotational constants (GHz): 3.053, 0.888, 0.833

NS(=O)(=O)[C@@H]1[C@@H]2CCCC[C@H]2NCCC[C@@H]1NCc1ccccn1, C17H28N4O2S

52
NS(=O)(=O)[C@@H]1[C@@H]2CCCC[C@H]2NCCC[C@@H]1NCc1ccccn1
C 2.510 0.878 1.415
H -1.701 1.537 3.872
H -1.869 0.285 -3.171
C -0.485 0.367 0.089
C -2.093 1.377 1.766
H -1.237 -2.211 -0.840
H 2.859 -0.698 0.007
C 2.398 2.405 1.297
H -0.072 0.824 2.110
O 0.433 1.730 -1.997
S -0.788 1.171 -1.491
H -3.277 2.146 3.396
H 0.710 -6.208 -4.564
N 1.237 -4.050 -2.038
N -1.290 -0.087 -2.428
H -1.340 -0.311 0.136
H 2.471 2.848 2.292
C -0.829 -5.004 -3.649
H 3.545 0.653 1.682
H 2.485 -5.297 -3.088
H -1.631 -5.369 -4.275
H -2.233 4.106 2.321
C -0.213 -2.582 -0.800
C -0.017 -3.607 -1.882
H 2.267 0.765 -0.748
H 0.416 2.929 3.261
C -1.075 -4.053 -2.668
C 2.151 0.126 0.128
H 1.636 -1.886 -1.144
H 0.214 4.461 2.421
C -0.084 2.759 1.168
H 0.674 -1.079 1.066
H -0.063 -3.062 0.178
H -0.488 -0.614 -2.757
C 0.468 -5.470 -3.814
N 0.718 -1.478 -1.005
H 1.257 2.712 -0.366
C -0.630 1.314 1.306
H -1.689 3.997 3.987
C -2.228 2.104 3.098
H -0.759 3.279 0.482
C 0.771 -0.534 0.111
H 3.269 2.760 0.742
H -2.067 -3.654 -2.511
C -0.198 3.457 2.523
H -2.487 0.361 1.858
C 1.462 -4.960 -2.987
H -2.685 1.883 1.000
H 1.907 0.506 2.245
C -1.638 3.505 3.015
O -1.936 2.018 -1.366
N 1.244 2.948 0.615

Harmonic vibrations (cm^-1): 17, 27, 38, 67, 86, 97, 104, 119, 138, 165, 192, 208, 216, 237, 243, 248, 262, 289, 312, 324, 328, 332, 370, 398, 409, 415, 432, 438, 462, 484, 496, 511, 521, 538, 608, 623, 628, 648, 678, 710, 736, 740, 759, 773, 776, 792, 830, 851, 867, 873, 892, 905, 907, 910, 926, 947, 980, 982, 990, 1009, 1014, 1017, 1034, 1048, 1060, 1069, 1073, 1086, 1101, 1106, 1117, 1120, 1136, 1142, 1153, 1162, 1165, 1176, 1185, 1213, 1218, 1230, 1246, 1257, 1258, 1267, 1276, 1280, 1296, 1302, 1321, 1325, 1330, 1340, 1346, 1363, 1372, 1373, 1378, 1383, 1386, 1391, 1393, 1401, 1405, 1418, 1425, 1473, 1489, 1492, 1493, 1498, 1499, 1505, 1507, 1510, 1513, 1514, 1546, 1560, 1622, 1644, 2910, 2956, 3010, 3012, 3019, 3023, 3025, 3026, 3032, 3040, 3045, 3056, 3066, 3072, 3077, 3083, 3084, 3088, 3091, 3098, 3176, 3188, 3202, 3215, 3478, 3514, 3567, 3603
Zero-point energy: 285.4 kcal/mol
Entropy at 298.15 K (vibrations below 60 cm^-1 counted as 60): 637.6 J/(mol K)
Rotational constants (GHz): 0.457, 0.122, 0.115

O=C(NCO)NOc1ccccc1, C8H10N2O3

23
O=C(NCO)NOc1ccccc1
O 2.079 1.996 -1.780
H -3.095 -2.930 1.234
H 0.341 3.603 1.156
C 1.149 1.469 -1.197
H -2.767 -1.100 -0.410
C 0.287 -2.807 1.215
C 0.893 3.345 0.258
H 1.166 4.137 -1.457
H -0.401 1.656 0.090
H 1.150 -3.278 1.662
C -1.923 -1.586 0.058
O 0.582 4.309 -0.711
N 0.733 0.185 -1.574
H -1.127 -4.028 2.271
H 0.806 0.056 -2.574
C -0.635 -1.180 -0.270
H 1.961 3.340 0.470
C 0.480 -1.776 0.298
O -0.579 -0.132 -1.178
H 1.470 -1.444 0.029
C -0.991 -3.228 1.559
C -2.095 -2.611 0.977
N 0.517 2.003 -0.126

Harmonic vibrations (cm^-1): 25, 32, 59, 105, 124, 184, 252, 285, 325, 364, 417, 467, 496, 511, 528, 576, 591, 620, 690, 702, 723, 766, 819, 824, 840, 900, 914, 983, 1001, 1016, 1042, 1060, 1087, 1096, 1106, 1129, 1171, 1180, 1235, 1267, 1329, 1341, 1349, 1413, 1430, 1447, 1493, 1509, 1524, 1556, 1646, 1650, 1763, 3077, 3154, 3188, 3195, 3206, 3214, 3235, 3568, 3638, 3799
Zero-point energy: 114.7 kcal/mol
Entropy at 298.15 K (vibrations below 60 cm^-1 counted as 60): 454.3 J/(mol K)
Rotational constants (GHz): 1.944, 0.374, 0.360